## Reaction enthalpies from bond strengths, computed (isolated molecules, 298.15 K, bond dissociation enthalpies in kcal/mol, machine-learned potential, ±0.5 kcal/mol)

N#Cc1nc(C2CC2)cs1 + O → Oc1nc(C2CC2)cs1 + C#N; broken C-C in N#Cc1nc(C2CC2)cs1 126.3, O-H in O 118.6; formed C-O in Oc1nc(C2CC2)cs1 111.3, C-H in C#N 126.3; ΔH 244.9 - 237.6 = 7.3 kcal/mol